# Acidities (computed, isolated molecules, 298.15 K, machine-learned potential, ±0.02 eV)

## O=C(O)c1ncccc1C1CC1

ion formed,atom,deprotonation enthalpy (eV)
O=C([O-])c1ncccc1C1CC1,O,14.876

## CC(=O)c1ccc(C=O)[nH]1

ion formed,atom,deprotonation enthalpy (eV)
CC(=O)c1ccc(C=O)[n-]1,N,14.472
[CH2-]C(=O)c1ccc(C=O)[nH]1,C,15.269

## COC(CC(N)=O)=NCc1ccc(C)cc1

ion formed,atom,deprotonation enthalpy (eV)
COC([CH-]C(N)=O)=NCc1ccc(C)cc1,C,15.233
COC(CC([NH-])=O)=NCc1ccc(C)cc1,N,15.310

## CC(=O)CC(=O)OCBr

ion formed,atom,deprotonation enthalpy (eV)
CC(=O)[CH-]C(=O)OCBr,C,14.402
[CH2-]C(=O)CC(=O)OCBr,C,15.421